Reaction enthalpies from bond strengths, calculated (isolated molecules, 298.15 K, bond dissociation enthalpies in kJ/mol, from a machine-learned potential, ±2 kJ/mol)

NCC=CC(=O)CC=O + hydrogen sulfide, S → NCC=CS + O=CCC=O; broken C-C in NCC=CC(=O)CC=O 410.8, S-H in hydrogen sulfide, S 380.5; formed C-S in NCC=CS 364.0, C-H in O=CCC=O 372.6; ΔH 791.3 - 736.6 = 54.7 kJ/mol

COC(C)N=[N+]=[N-] + hydrogen bromide, Br → bromomethane, CBr + CC(O)N=[N+]=[N-]; broken C-O in COC(C)N=[N+]=[N-] 355.3, Br-H in hydrogen bromide, Br 364.7; formed C-Br in bromomethane, CBr 293.5, O-H in CC(O)N=[N+]=[N-] 445.9; ΔH 720.0 - 739.4 = -19.4 kJ/mol

CC(=O)C(C)CC(N)=O + hydrogen sulfide, S → methanethiol, CS + CC(C=O)CC(N)=O; broken C-C in CC(=O)C(C)CC(N)=O 359.8, S-H in hydrogen sulfide, S 380.5; formed C-S in methanethiol, CS 311.1, C-H in CC(C=O)CC(N)=O 378.2; ΔH 740.3 - 689.3 = 51.0 kJ/mol

CC(C)(C)C1CCSN1 + hydrogen bromide, Br → CC(C)(C)Br + C1CNSC1; broken C-C in CC(C)(C)C1CCSN1 342.7, Br-H in hydrogen bromide, Br 364.7; formed C-Br in CC(C)(C)Br 297.3, C-H in C1CNSC1 397.4; ΔH 707.4 - 694.7 = 12.7 kJ/mol

C=CCCC(C)N(C)C + hydrogen, [H][H] → CCC(C)N(C)C + ethylene, C=C; broken C-C in C=CCCC(C)N(C)C 420.7, H-H in hydrogen, [H][H] 435.4; formed C-H in CCC(C)N(C)C 423.0, C-H in ethylene, C=C 462.1; ΔH 856.1 - 885.1 = -29.0 kJ/mol